Bond dissociation enthalpies (computed, gas phase, 298.15 K, from a machine-learned potential, ±0.02 eV):

CCC(=O)OC(=O)Cc1ccc(C)cc1

bond: radicals formed | bond dissociation enthalpy (eV)
C-H: CCC(=O)OC(=O)Cc1[c]cc(C)cc1 + [H] | 4.891
C-H: CCC(=O)OC(=O)Cc1c[c]c(C)cc1 + [H] | 4.886
C-C: CCC(=O)OC(=O)Cc1cc[c]cc1 + [CH3] | 4.495
C-H: [CH2]CC(=O)OC(=O)Cc1ccc(C)cc1 + [H] | 4.429
C-C: [CH2]C(=O)OC(=O)CC + Cc1cc[c]cc1 | 4.339
C-H: C[CH]C(=O)OC(=O)Cc1ccc(C)cc1 + [H] | 4.066
C-C: [CH2]C + Cc1ccc(CC(=O)O[C]=O)cc1 | 3.980
C-O: CCC([O])=O + Cc1ccc(C[C]=O)cc1 | 3.970
C-O: CC[C]=O + Cc1ccc(CC([O])=O)cc1 | 3.965
C-H: [CH2]c1ccc(CC(=O)OC(=O)CC)cc1 + [H] | 3.882
C-C: [CH3] + [CH2]C(=O)OC(=O)Cc1ccc(C)cc1 | 3.789
C-H: CCC(=O)OC(=O)[CH]c1ccc(C)cc1 + [H] | 3.778
C-C: CCC(=O)O[C]=O + [CH2]c1ccc(C)cc1 | 3.400

CC#CCC(O)(O)C1CO1

C-C: [C]#CC + [CH2]C(O)(O)C1CO1 | 5.459
C-C: [CH3] + [C]#CCC(O)(O)C1CO1 | 5.458
O-H: CC#CCC([O])(O)C1CO1 + [H] | 4.720
C-H: CC#CCC(O)(O)[C]1CO1 + [H] | 4.573
C-H: CC#CCC(O)(O)C1[CH]O1 + [H] | 4.549
C-O: CC#CC[C](O)C1CO1 + [OH] | 4.265
C-C: CC#CC[C](O)O + [CH]1CO1 | 4.124
C-H: [CH2]C#CCC(O)(O)C1CO1 + [H] | 3.958
C-H: CC#C[CH]C(O)(O)C1CO1 + [H] | 3.924
C-C: [CH2]C#CC + O[C](O)C1CO1 | 3.348

O=P(O)(O)OCCc1ccccc1

O-P: O=[P](O)OCCc1ccccc1 + [OH] | 5.407
O-H: [O]P(=O)(O)OCCc1ccccc1 + [H] | 5.035
O-P: O=[P](O)O + [O]CCc1ccccc1 | 4.989
C-H: O=P(O)(O)OCCc1cc[c]cc1 + [H] | 4.911
C-H: O=P(O)(O)OCCc1[c]cccc1 + [H] | 4.906
C-H: O=P(O)(O)OCCc1c[c]ccc1 + [H] | 4.905
C-C: [CH2]COP(=O)(O)O + [c]1ccccc1 | 4.598
C-H: O=P(O)(O)O[CH]Cc1ccccc1 + [H] | 4.318
C-O: [O]P(=O)(O)O + [CH2]Cc1ccccc1 | 4.173
C-H: O=P(O)(O)OC[CH]c1ccccc1 + [H] | 3.940
C-C: [CH2]OP(=O)(O)O + [CH2]c1ccccc1 | 3.509